Computed reaction thermochemistry (isolated molecules, 298.15 K, ±3 kJ/mol):

| reaction | type | reaction enthalpy (kJ/mol) | ΔG (kJ/mol) | log10 K |
| --- | --- | --- | --- | --- |
| C=CS(=O)(=O)CCC(C)C + hydrogen chloride, Cl -> CC(C)CCS(=O)(=O)CCCl | addition of hydrogen chloride to the C=C bond | -70 | -23 | 4.1 |